## Calculated conformers (isolated molecules, atoms numbered as in the SMILES, hydrogens last, ±0.1 kcal/mol)

### N#CC[C@@H](N)c1ccncc1

conformer,shape,energy above the lowest (kcal/mol)
1,C2-C3-C4-N5 61°; C3-C4-N5-H15 -61°; C3-C4-C6-C7 94°,0.00
2,C2-C3-C4-N5 175°; C3-C4-N5-H15 176°; C3-C4-C6-C7 93°,0.94
3,C2-C3-C4-N5 -60°; C3-C4-N5-H15 61°; C3-C4-C6-C7 92°,0.98
4,C2-C3-C4-N5 -59°; C3-C4-N5-H15 179°; C3-C4-C6-C7 95°,1.83
5,C2-C3-C4-N5 -60°; C3-C4-N5-H15 -57°; C3-C4-C6-C7 13°,2.30

### N#CCC[C@@H](N)C#N

conformer,shape,energy above the lowest (kcal/mol)
1,C2-C3-C4-C5 62°; C3-C4-C5-N6 61°; C4-C5-N6-H14 -169°,0.00
2,C2-C3-C4-C5 -61°; C3-C4-C5-N6 177°; C4-C5-N6-H14 -173°,0.42
3,C2-C3-C4-C5 -178°; C3-C4-C5-N6 62°; C4-C5-N6-H14 -173°,0.98
4,C2-C3-C4-C5 63°; C3-C4-C5-N6 -78°; C4-C5-N6-H14 -176°,1.25
5,C2-C3-C4-C5 -179°; C3-C4-C5-N6 -62°; C4-C5-N6-H14 -166°,1.56

### N#CCC[C@@H](N)CCl

conformer,shape,energy above the lowest (kcal/mol)
1,C2-C3-C4-C5 64°; C3-C4-C5-N6 62°; C4-C5-N6-H14 -167°; C4-C5-C7-Cl8 -64°,0.00
2,C2-C3-C4-C5 56°; C3-C4-C5-N6 56°; C4-C5-N6-H14 -77°; C4-C5-C7-Cl8 175°,1.03
3,C2-C3-C4-C5 -179°; C3-C4-C5-N6 61°; C4-C5-N6-H14 71°; C4-C5-C7-Cl8 -65°,1.07
4,C2-C3-C4-C5 62°; C3-C4-C5-N6 60°; C4-C5-N6-H14 70°; C4-C5-C7-Cl8 64°,1.26
5,C2-C3-C4-C5 -81°; C3-C4-C5-N6 -60°; C4-C5-N6-H14 174°; C4-C5-C7-Cl8 172°,1.60

### N#CCC[C@@H](N)Cc1ccccc1

conformer,shape,energy above the lowest (kcal/mol)
1,C2-C3-C4-C5 -180°; C3-C4-C5-N6 60°; C4-C5-N6-H19 67°; C4-C5-C7-C8 177°; C5-C7-C8-C9 102°,0.00
2,C2-C3-C4-C5 62°; C3-C4-C5-N6 61°; C4-C5-N6-H19 73°; C4-C5-C7-C8 61°; C5-C7-C8-C9 68°,0.14
3,C2-C3-C4-C5 -55°; C3-C4-C5-N6 178°; C4-C5-N6-H19 -64°; C4-C5-C7-C8 178°; C5-C7-C8-C9 103°,0.29
4,C2-C3-C4-C5 172°; C3-C4-C5-N6 -61°; C4-C5-N6-H19 177°; C4-C5-C7-C8 173°; C5-C7-C8-C9 -77°,0.32
5,C2-C3-C4-C5 179°; C3-C4-C5-N6 61°; C4-C5-N6-H19 -170°; C4-C5-C7-C8 -66°; C5-C7-C8-C9 89°,0.43

### N#CCC[C@@H](N)S

conformer,shape,energy above the lowest (kcal/mol)
1,C2-C3-C4-C5 61°; C3-C4-C5-N6 59°; C4-C5-N6-H13 73°; C4-C5-S7-H15 174°,0.00
2,C2-C3-C4-C5 64°; C3-C4-C5-N6 63°; C4-C5-N6-H13 68°; C4-C5-S7-H15 61°,0.24
3,C2-C3-C4-C5 -180°; C3-C4-C5-N6 60°; C4-C5-N6-H13 65°; C4-C5-S7-H15 -56°,0.63
4,C2-C3-C4-C5 -178°; C3-C4-C5-N6 171°; C4-C5-N6-H13 178°; C4-C5-S7-H15 -60°,1.01
5,C2-C3-C4-C5 56°; C3-C4-C5-N6 -82°; C4-C5-N6-H13 -177°; C4-C5-S7-H15 -77°,1.33

### N#CCC[C@@H](N)c1cccs1

conformer,shape,energy above the lowest (kcal/mol)
1,C2-C3-C4-C5 -58°; C3-C4-C5-N6 -177°; C4-C5-N6-H17 -61°; C4-C5-C7-C8 102°,0.00
2,C2-C3-C4-C5 -57°; C3-C4-C5-N6 180°; C4-C5-N6-H17 65°; C4-C5-C7-C8 113°,0.66
3,C2-C3-C4-C5 63°; C3-C4-C5-N6 60°; C4-C5-N6-H17 -172°; C4-C5-C7-C8 116°,0.92
4,C2-C3-C4-C5 174°; C3-C4-C5-N6 -63°; C4-C5-N6-H17 -177°; C4-C5-C7-C8 81°,1.18
5,C2-C3-C4-C5 -177°; C3-C4-C5-N6 61°; C4-C5-N6-H17 67°; C4-C5-C7-C8 120°,1.59